Bond dissociation enthalpy by substituent, calculated (isolated molecules, 298.15 K, ±0.5 kcal/mol):

| substituent | molecule | product | bond dissociation enthalpy (kcal/mol) |
| --- | --- | --- | --- |
| 4-chlorophenyl | CN(C)C(=O)Cc1ccc(Cl)cc1 | C[N]C + O=[C]Cc1ccc(Cl)cc1 | 91.2 |
| fluoromethyl | CN(C)C(=O)CCF | C[N]C + O=[C]CCF | 91.7 |
| nitro | CN(C)C(=O)C[N+](=O)[O-] | C[N]C + O=[C]C[N+](=O)[O-] | 92.7 |
| 4-(trifluoromethyl)phenyl | CN(C)C(=O)Cc1ccc(C(F)(F)F)cc1 | C[N]C + O=[C]Cc1ccc(C(F)(F)F)cc1 | 91.4 |
| acetamido | CC(=O)NCC(=O)N(C)C | CC(=O)NC[C]=O + C[N]C | 94.1 |
| carboxymethyl | CN(C)C(=O)CCC(=O)O | C[N]C + O=[C]CCC(=O)O | 91.7 |
| isopropyl | CC(C)CC(=O)N(C)C | CC(C)C[C]=O + C[N]C | 89.8 |
| hydroxymethyl | CN(C)C(=O)CCO | C[N]C + O=[C]CCO | 92.6 |
| mercapto | CN(C)C(=O)CS | C[N]C + O=[C]CS | 90.5 |
| dimethylamino | CN(C)CC(=O)N(C)C | CN(C)C[C]=O + C[N]C | 89.0 |
| 4-cyanophenyl | CN(C)C(=O)Cc1ccc(C#N)cc1 | C[N]C + N#Cc1ccc(C[C]=O)cc1 | 91.5 |
| cyano | CN(C)C(=O)CC#N | C[N]C + N#CC[C]=O | 93.3 |
| 2-oxopropyl | CC(=O)CCC(=O)N(C)C | CC(=O)CC[C]=O + C[N]C | 92.1 |
| phenyl | CN(C)C(=O)Cc1ccccc1 | C[N]C + O=[C]Cc1ccccc1 | 91.0 |
| methylsulfinyl | CN(C)C(=O)CS(C)=O | C[N]C + CS(=O)C[C]=O | 93.4 |
| silyl | CN(C)C(=O)C[SiH3] | C[N]C + O=[C]C[SiH3] | 89.9 |
| 4-methylphenyl | Cc1ccc(CC(=O)N(C)C)cc1 | Cc1ccc(C[C]=O)cc1 + C[N]C | 91.0 |
| oxiranyl | CN(C)C(=O)CC1CO1 | C[N]C + O=[C]CC1CO1 | 91.4 |
| 2-thienyl | CN(C)C(=O)Cc1cccs1 | C[N]C + O=[C]Cc1cccs1 | 91.2 |
| vinyl | C=CCC(=O)N(C)C | C=CC[C]=O + C[N]C | 89.9 |
| cyanomethyl | CN(C)C(=O)CCC#N | C[N]C + N#CCC[C]=O | 92.3 |
| H | CC(=O)N(C)C | C[C]=O + C[N]C | 90.0 |
| bromo | CN(C)C(=O)CBr | C[N]C + O=[C]CBr | 90.0 |
| amino | CN(C)C(=O)CN | C[N]C + NC[C]=O | 89.8 |
| phenoxy | CN(C)C(=O)COc1ccccc1 | C[N]C + O=[C]COc1ccccc1 | 92.0 |
| fluoro | CN(C)C(=O)CF | C[N]C + O=[C]CF | 90.9 |
| propynyl | CC#CCC(=O)N(C)C | CC#CC[C]=O + C[N]C | 91.1 |
| methoxymethyl | COCCC(=O)N(C)C | COCC[C]=O + C[N]C | 90.9 |
| carbamoyl | CN(C)C(=O)CC(N)=O | C[N]C + NC(=O)C[C]=O | 93.0 |
| 2-hydroxyethyl | CN(C)C(=O)CCCO | C[N]C + O=[C]CCCO | 91.8 |
| isopropenyl | C=C(C)CC(=O)N(C)C | C=C(C)C[C]=O + C[N]C | 90.1 |
| 4-methoxyphenyl | COc1ccc(CC(=O)N(C)C)cc1 | COc1ccc(C[C]=O)cc1 + C[N]C | 90.9 |
| cyclopropyl | CN(C)C(=O)CC1CC1 | C[N]C + O=[C]CC1CC1 | 89.5 |
| hydroxy | CN(C)C(=O)CO | C[N]C + O=[C]CO | 94.0 |
| acetoxy | CC(=O)OCC(=O)N(C)C | CC(=O)OC[C]=O + C[N]C | 90.9 |
| dihydroxyboryl | CN(C)C(=O)CB(O)O | C[N]C + O=[C]CB(O)O | 93.5 |
| methyl | CCC(=O)N(C)C | CC[C]=O + C[N]C | 89.8 |
| formyl | CN(C)C(=O)CC=O | C[N]C + O=[C]CC=O | 91.9 |
| dimethylphosphino | CN(C)C(=O)CP(C)C | C[N]C + CP(C)C[C]=O | 90.1 |
| allyl | C=CCCC(=O)N(C)C | C=CCC[C]=O + C[N]C | 90.2 |

| substituent | molecule | product | bond dissociation enthalpy (kcal/mol) |
| --- | --- | --- | --- |
| chloromethyl | N#CCC(=O)C(=O)CCCl | N#C[CH]C(=O)C(=O)CCCl + [H] | 89.2 |
| trifluoromethyl | N#CCC(=O)C(=O)CC(F)(F)F | N#C[CH]C(=O)C(=O)CC(F)(F)F + [H] | 89.1 |
| H | CC(=O)C(=O)CC#N | CC(=O)C(=O)[CH]C#N + [H] | 89.1 |
| vinyl | C=CCC(=O)C(=O)CC#N | C=CCC(=O)C(=O)[CH]C#N + [H] | 89.2 |
| benzyl | N#CCC(=O)C(=O)CCc1ccccc1 | N#C[CH]C(=O)C(=O)CCc1ccccc1 + [H] | 89.6 |
| difluoromethyl | N#CCC(=O)C(=O)CC(F)F | N#C[CH]C(=O)C(=O)CC(F)F + [H] | 89.1 |
| 4-methoxyphenyl | COc1ccc(CC(=O)C(=O)CC#N)cc1 | COc1ccc(CC(=O)C(=O)[CH]C#N)cc1 + [H] | 89.3 |

| substituent | molecule | product | bond dissociation enthalpy (kcal/mol) |
| --- | --- | --- | --- |
| methoxy | COCCN=[N+]=[N-] | [CH2]OC + [CH2]N=[N+]=[N-] | 78.9 |
| amino | [N-]=[N+]=NCCN | [CH2]N=[N+]=[N-] + [CH2]N | 75.1 |
| nitro | [N-]=[N+]=NCC[N+](=O)[O-] | [CH2]N=[N+]=[N-] + [CH2][N+](=O)[O-] | 80.9 |
| 4-methoxyphenyl | COc1ccc(CCN=[N+]=[N-])cc1 | [CH2]c1ccc(OC)cc1 + [CH2]N=[N+]=[N-] | 69.9 |
| trimethylsilyl | C[Si](C)(C)CCN=[N+]=[N-] | [CH2][Si](C)(C)C + [CH2]N=[N+]=[N-] | 79.5 |
| fluoro | [N-]=[N+]=NCCF | [CH2]N=[N+]=[N-] + [CH2]F | 83.1 |
| chloromethyl | [N-]=[N+]=NCCCCl | [CH2]N=[N+]=[N-] + [CH2]CCl | 81.7 |
| dihydroxyboryl | [N-]=[N+]=NCCB(O)O | [CH2]N=[N+]=[N-] + [CH2]B(O)O | 76.6 |
| carbamoyl | [N-]=[N+]=NCCC(N)=O | [CH2]N=[N+]=[N-] + [CH2]C(N)=O | 78.7 |
| 2-oxopropyl | CC(=O)CCCN=[N+]=[N-] | [CH2]CC(C)=O + [CH2]N=[N+]=[N-] | 82.4 |
| benzyl | [N-]=[N+]=NCCCc1ccccc1 | [CH2]N=[N+]=[N-] + [CH2]Cc1ccccc1 | 82.8 |
| 4-nitrophenyl | [N-]=[N+]=NCCc1ccc([N+](=O)[O-])cc1 | [CH2]N=[N+]=[N-] + [CH2]c1ccc([N+](=O)[O-])cc1 | 69.0 |
| cyanomethyl | N#CCCCN=[N+]=[N-] | [CH2]CC#N + [CH2]N=[N+]=[N-] | 83.0 |
| propargyl | C#CCCCN=[N+]=[N-] | C#CC[CH2] + [CH2]N=[N+]=[N-] | 82.9 |
| ethyl | CCCCN=[N+]=[N-] | [CH2]CC + [CH2]N=[N+]=[N-] | 81.4 |
| mercapto | [N-]=[N+]=NCCS | [CH2]N=[N+]=[N-] + [CH2]S | 75.4 |
| carboxy | [N-]=[N+]=NCCC(=O)O | [CH2]N=[N+]=[N-] + [CH2]C(=O)O | 77.4 |
| difluoromethyl | [N-]=[N+]=NCCC(F)F | [CH2]N=[N+]=[N-] + [CH2]C(F)F | 83.6 |
| chloro | [N-]=[N+]=NCCCl | [CH2]N=[N+]=[N-] + [CH2]Cl | 79.7 |
| H | CCN=[N+]=[N-] | [CH3] + [CH2]N=[N+]=[N-] | 82.0 |
| aminomethyl | [N-]=[N+]=NCCCN | [CH2]N=[N+]=[N-] + [CH2]CN | 82.4 |
| tert-butyl | CC(C)(C)CCN=[N+]=[N-] | [CH2]C(C)(C)C + [CH2]N=[N+]=[N-] | 81.0 |
| silyl | [N-]=[N+]=NCC[SiH3] | [CH2]N=[N+]=[N-] + [CH2][SiH3] | 78.7 |
| 2-hydroxyethyl | [N-]=[N+]=NCCCCO | [CH2]N=[N+]=[N-] + [CH2]CCO | 82.1 |
| phenyl | [N-]=[N+]=NCCc1ccccc1 | [CH2]N=[N+]=[N-] + [CH2]c1ccccc1 | 70.0 |
| isopropyl | CC(C)CCN=[N+]=[N-] | [CH2]C(C)C + [CH2]N=[N+]=[N-] | 81.5 |
| allyl | C=CCCCN=[N+]=[N-] | [CH2]CC=C + [CH2]N=[N+]=[N-] | 82.1 |
| 4-(trifluoromethyl)phenyl | [N-]=[N+]=NCCc1ccc(C(F)(F)F)cc1 | [CH2]N=[N+]=[N-] + [CH2]c1ccc(C(F)(F)F)cc1 | 69.8 |
| 4-methylphenyl | Cc1ccc(CCN=[N+]=[N-])cc1 | [CH2]c1ccc(C)cc1 + [CH2]N=[N+]=[N-] | 70.0 |
| methoxymethyl | COCCCN=[N+]=[N-] | [CH2]COC + [CH2]N=[N+]=[N-] | 83.5 |
| cyclopropyl | [N-]=[N+]=NCCC1CC1 | [CH2]N=[N+]=[N-] + [CH2]C1CC1 | 79.3 |
| 4-fluorophenyl | [N-]=[N+]=NCCc1ccc(F)cc1 | [CH2]N=[N+]=[N-] + [CH2]c1ccc(F)cc1 | 70.0 |
| methylthio | CSCCN=[N+]=[N-] | [CH2]SC + [CH2]N=[N+]=[N-] | 73.5 |
| ethynyl | C#CCCN=[N+]=[N-] | C#C[CH2] + [CH2]N=[N+]=[N-] | 70.2 |
| hydroxymethyl | [N-]=[N+]=NCCCO | [CH2]N=[N+]=[N-] + [CH2]CO | 82.3 |
| phenoxy | [N-]=[N+]=NCCOc1ccccc1 | [CH2]N=[N+]=[N-] + [CH2]Oc1ccccc1 | 80.1 |
| cyano | N#CCCN=[N+]=[N-] | [CH2]C#N + [CH2]N=[N+]=[N-] | 73.5 |
| dimethylphosphino | CP(C)CCN=[N+]=[N-] | [CH2]P(C)C + [CH2]N=[N+]=[N-] | 76.2 |
| bromo | [N-]=[N+]=NCCBr | [CH2]N=[N+]=[N-] + [CH2]Br | 80.7 |
| methyl | CCCN=[N+]=[N-] | [CH2]C + [CH2]N=[N+]=[N-] | 81.1 |